Calculated conformers (gas phase, atoms numbered as in the SMILES, hydrogens last, from a machine-learned potential, ±0.004 eV)

**O=C[C@@H]1CC[C@@H]2C[C@@H](/N=N/[C@@H]3CCCCCO3)CO[C@H]21**

conformer: shape | relative energy (eV)
- 1: O1-C2-C3-C4 -2°; C7-C8-N9-N10 -116°; N9-N10-C11-C12 -97° | 0.000
- 2: O1-C2-C3-C4 2°; C7-C8-N9-N10 -116°; N9-N10-C11-C12 -119° | 0.005
- 3: O1-C2-C3-C4 107°; C7-C8-N9-N10 -107°; N9-N10-C11-C12 -98° | 0.047
- 4: O1-C2-C3-C4 108°; C7-C8-N9-N10 44°; N9-N10-C11-C12 -109° | 0.094
- 5: O1-C2-C3-C4 2°; C7-C8-N9-N10 -109°; N9-N10-C11-C12 -104° | 0.127

**O=C[C@@H]1CC[C@@H]2C[C@H](/N=N/[C@@H]3CCCCCO3)CO[C@H]21**

- 1: O1-C2-C3-C4 106°; C7-C8-N9-N10 120°; N9-N10-C11-C12 -97°; C5 on C6 equatorial; N9 on C8 equatorial; C3 on C20 equatorial | 0.000
- 2: O1-C2-C3-C4 0°; C7-C8-N9-N10 -121°; N9-N10-C11-C12 -96°; C5 on C6 equatorial; N9 on C8 equatorial; C3 on C20 equatorial | 0.005
- 3: O1-C2-C3-C4 -1°; C7-C8-N9-N10 110°; N9-N10-C11-C12 120°; C5 on C6 equatorial; N9 on C8 equatorial; C3 on C20 equatorial | 0.007
- 4: O1-C2-C3-C4 -117°; C7-C8-N9-N10 111°; N9-N10-C11-C12 -98°; C5 on C6 equatorial; N9 on C8 equatorial; C3 on C20 equatorial | 0.091